## Computed bonds broken and formed (gas phase, 298.15 K, bond dissociation enthalpies in kJ/mol, machine-learned potential, ±1.9 kJ/mol)

C#Cc1nnon1 + Cl -> Clc1nnon1 + C#C; broken C-C in C#Cc1nnon1 610.6, Cl-H in Cl 431.1; formed C-Cl in Clc1nnon1 421.8, C-H in C#C 557.2; ΔH 1041.7 - 979.0 = 62.7 kJ/mol